# Electron affinities of radicals (computed, gas phase, 298.15 K, machine-learned potential, ±0.02 eV)

radical: anion; electron affinity (eV)
- O=C[C]1CCN(F)CC1: O=C[C-]1CCN(F)CC1; 1.985
- [NH]CC(=O)C=CC(=O)O: [NH-]CC(=O)C=CC(=O)O; 2.046
- CS(=O)(=O)[CH]C1CCC1: CS(=O)(=O)[CH-]C1CCC1; 2.054
- [CH2]S(=O)(=O)CC1CCC1: [CH2-]S(=O)(=O)CC1CCC1; 2.252
- O=CCOC(=O)[CH]CO: O=CCOC(=O)[CH-]CO; 2.393
- O=C[CH]OC(=O)CCO: O=C[CH-]OC(=O)CCO; 2.489
- [O]CCC(=O)OCC=O: O=CCOC(=O)CC[O-]; 2.503
- NCC(=O)C=CC([O])=O: NCC(=O)C=CC(=O)[O-]; 3.926